# Computed bond lengths and angles (gas phase, atoms numbered as in the SMILES, hydrogens last)

## NCC(=O)/C=C(\O)c1ccc([N+](=O)[O-])cc1

bond: length (Å)
N1-C2: 1.444
C2-C3: 1.518
C3=O4: 1.237
C3-C5: 1.446
C5=C6: 1.363
C6-O7: 1.327
C6-C8: 1.475
C8:C9: 1.398
C9:C10: 1.385
C10:C11: 1.387
C11-N12: 1.469
N12=O13: 1.222
N12-O14: 1.221
C11:C15: 1.385
C15:C16: 1.387
C16:C8: 1.397
N1-H17: 1.012
N1-H18: 1.012
C2-H19: 1.093
C2-H20: 1.092
C5-H21: 1.078
O7-H22: 0.994
C9-H23: 1.080
C10-H24: 1.078
C15-H25: 1.078
C16-H26: 1.079

angle: value (degrees)
N1-C2-C3: 116.1
C2-C3-O4: 120.1
C2-C3-C5: 117.6
O4-C3-C5: 122.3
C3-C5-C6: 120.6
C5-C6-O7: 121.9
C5-C6-C8: 124.2
O7-C6-C8: 113.9
C6-C8-C9: 121.4
C6-C8-C16: 119.1
C9-C8-C16: 119.5
C8-C9-C10: 120.6
C9-C10-C11: 118.5
C10-C11-N12: 118.7

## NCC(=O)/C=C(\O)c1cccs1

bond: length (Å)
N1-C2: 1.445
C2-C3: 1.519
C3=O4: 1.239
C3-C5: 1.440
C5=C6: 1.366
C6-O7: 1.327
C6-C8: 1.454
C8:C9: 1.373
C9:C10: 1.416
C10:C11: 1.368
C11:S12: 1.708
S12:C8: 1.721
N1-H13: 1.012
N1-H14: 1.012
C2-H15: 1.092
C2-H16: 1.092
C5-H17: 1.080
O7-H18: 0.994
C9-H19: 1.078
C10-H20: 1.078
C11-H21: 1.077

angle: value (degrees)
N1-C2-C3: 116.0
C2-C3-O4: 119.9
C2-C3-C5: 117.6
O4-C3-C5: 122.4
C3-C5-C6: 120.5
C5-C6-O7: 122.1
C5-C6-C8: 124.3
O7-C6-C8: 113.6
C6-C8-C9: 126.2
C6-C8-S12: 122.6
C9-C8-S12: 111.2
C8-C9-C10: 112.6
C9-C10-C11: 112.3
C10-C11-S12: 112.1

## NCC(=O)/C=C\O

bond: length (Å)
N1-C2: 1.445
C2-C3: 1.518
C3=O4: 1.235
C3-C5: 1.448
C5=C6: 1.355
C6-O7: 1.322
N1-H8: 1.012
N1-H9: 1.012
C2-H10: 1.092
C2-H11: 1.092
C5-H12: 1.079
C6-H13: 1.082
O7-H14: 0.988

angle: value (degrees)
N1-C2-C3: 116.0
C2-C3-O4: 120.1
C2-C3-C5: 118.0
O4-C3-C5: 121.9
C3-C5-C6: 120.2
C5-C6-O7: 124.5